Conformers (computed, isolated molecules, atoms numbered as in the SMILES, hydrogens last, ±0.1 kcal/mol):

**CCC#CCC1CC1**

conformer: shape; ΔE (kcal/mol)
1: C4-C5-C6-C7 36°; 0.00
2: C4-C5-C6-C7 -36°; 0.04
3: C4-C5-C6-C7 -36°; 0.08
4: C4-C5-C6-C7 154°; 0.47
5: C4-C5-C6-C7 84°; 0.50

**CCC#CC[N+](=O)[O-]**

1: C4-C5-N6-O7 88°; 0.00
2: C4-C5-N6-O7 89°; 0.01
3: C4-C5-N6-O7 -89°; 0.11

**CCCC#CCC1CC1**

conformer: shape | ΔE (kcal/mol)
1: C1-C2-C3-C4 -63°; C5-C6-C7-C8 -35° | 0.00
2: C1-C2-C3-C4 63°; C5-C6-C7-C8 -35° | 0.31
3: C1-C2-C3-C4 -63°; C5-C6-C7-C8 -35° | 0.45
4: C1-C2-C3-C4 -180°; C5-C6-C7-C8 -36° | 0.51
5: C1-C2-C3-C4 -180°; C5-C6-C7-C8 -36° | 0.60

**CCCC#CC[N+](=O)[O-]**

1: C1-C2-C3-C4 62°; C5-C6-N7-O8 86° | 0.00
2: C1-C2-C3-C4 -63°; C5-C6-N7-O8 -91° | 0.20
3: C1-C2-C3-C4 180°; C5-C6-N7-O8 90° | 0.22
4: C1-C2-C3-C4 -179°; C5-C6-N7-O8 88° | 0.25
5: C1-C2-C3-C4 -64°; C5-C6-N7-O8 -91° | 0.31

**CN(C)CC#CCC(C)(C)C**

1: C1-N2-C4-C5 -62°; C6-C7-C8-C9 61° | 0.00
2: C1-N2-C4-C5 -62°; C6-C7-C8-C9 179° | 0.16
3: C1-N2-C4-C5 -62°; C6-C7-C8-C9 60° | 0.25
4: C1-N2-C4-C5 175°; C6-C7-C8-C9 -180° | 1.00
5: C1-N2-C4-C5 174°; C6-C7-C8-C9 -180° | 1.04

**CN(C)CC#CCC(N)=O**

1: C1-N2-C4-C5 -64°; C6-C7-C8-N9 1°; C7-C8-N9-H21 -3° | 0.00
2: C1-N2-C4-C5 62°; C6-C7-C8-N9 3°; C7-C8-N9-H21 -179° | 0.11
3: C1-N2-C4-C5 63°; C6-C7-C8-N9 0°; C7-C8-N9-H21 -1° | 0.17
4: C1-N2-C4-C5 -61°; C6-C7-C8-N9 0°; C7-C8-N9-H21 -179° | 0.18
5: C1-N2-C4-C5 173°; C6-C7-C8-N9 3°; C7-C8-N9-H21 -179° | 0.24